A relaxed molecule, computed positions (Å). Atoms in the order of the SMILES, hydrogens last

{"atoms": ["C", "P", "C", "C", "N", "C", "O", "C", "C", "C", "C", "C", "C", "C", "H", "H", "H", "H", "H", "H", "H", "H", "H", "H", "H", "H", "H", "H"],
 "positions": [[-2.359, -2.045, -2.114], [-2.245, -0.774, -0.791], [-2.74, 0.699, -1.764], [-0.41, -0.571, -0.775], [0.279, -0.156, -2.005], [0.872, 0.95, -1.459], [1.65, 1.757, -1.896], [0.153, 0.725, -0.114], [0.999, 0.553, 1.113], [2.299, 1.051, 1.178], [3.054, 0.884, 2.336], [2.519, 0.222, 3.434], [1.221, -0.276, 3.374], [0.465, -0.11, 2.221], [-3.407, -2.249, -2.331], [-1.873, -1.719, -3.035], [-1.901, -2.974, -1.775], [-2.666, 1.601, -1.158], [-2.134, 0.819, -2.662], [-3.784, 0.581, -2.052], [0.029, -1.468, -0.332], [0.465, -0.633, -2.872], [-0.619, 1.48, 0.048], [2.713, 1.572, 0.325], [4.061, 1.272, 2.377], [3.108, 0.093, 4.331], [0.798, -0.793, 4.224], [-0.547, -0.495, 2.175]]}

SMILES: CP(C)[C@H]1NC(=O)[C@@H]1c1ccccc1